Computed enthalpies of homolysis (isolated molecules, 298.15 K, from a machine-learned potential, ±2 kJ/mol)

CSC1CCN(O)CC1

{"bond": "C-H", "radicals_formed": "CSC1[CH]CN(O)CC1 + hydrogen atom, [H]", "enthalpy_of_homolysis_kj_per_mol": 414.6}
{"bond": "C-H", "radicals_formed": "CSC1C[CH]N(O)CC1 + hydrogen atom, [H]", "enthalpy_of_homolysis_kj_per_mol": 394.6}
{"bond": "C-H", "radicals_formed": "[CH2]SC1CCN(O)CC1 + hydrogen atom, [H]", "enthalpy_of_homolysis_kj_per_mol": 387.3}
{"bond": "C-H", "radicals_formed": "CS[C]1CCN(O)CC1 + hydrogen atom, [H]", "enthalpy_of_homolysis_kj_per_mol": 384.2}
{"bond": "O-H", "radicals_formed": "CSC1CCN([O])CC1 + hydrogen atom, [H]", "enthalpy_of_homolysis_kj_per_mol": 310.8}
{"bond": "C-S", "radicals_formed": "methyl radical, [CH3] + ON1CCC([S])CC1", "enthalpy_of_homolysis_kj_per_mol": 305.8}
{"bond": "C-S", "radicals_formed": "C[S] + ON1CC[CH]CC1", "enthalpy_of_homolysis_kj_per_mol": 300.5}
{"bond": "N-O", "radicals_formed": "CSC1CC[N]CC1 + hydroxyl radical, [OH]", "enthalpy_of_homolysis_kj_per_mol": 262.8}

CSC1CCN(S(C)(=O)=O)CC1

{"bond": "C-H", "radicals_formed": "[CH2]S(=O)(=O)N1CCC(SC)CC1 + hydrogen atom, [H]", "enthalpy_of_homolysis_kj_per_mol": 432.8}
{"bond": "C-H", "radicals_formed": "CSC1[CH]CN(S(C)(=O)=O)CC1 + hydrogen atom, [H]", "enthalpy_of_homolysis_kj_per_mol": 417.8}
{"bond": "C-H", "radicals_formed": "CSC1C[CH]N(S(C)(=O)=O)CC1 + hydrogen atom, [H]", "enthalpy_of_homolysis_kj_per_mol": 395.4}
{"bond": "C-H", "radicals_formed": "[CH2]SC1CCN(S(C)(=O)=O)CC1 + hydrogen atom, [H]", "enthalpy_of_homolysis_kj_per_mol": 391.4}
{"bond": "C-H", "radicals_formed": "CS[C]1CCN(S(C)(=O)=O)CC1 + hydrogen atom, [H]", "enthalpy_of_homolysis_kj_per_mol": 386.8}
{"bond": "C-S", "radicals_formed": "CSC1CCN([S](=O)=O)CC1 + methyl radical, [CH3]", "enthalpy_of_homolysis_kj_per_mol": 307.9}
{"bond": "C-S", "radicals_formed": "methyl radical, [CH3] + CS(=O)(=O)N1CCC([S])CC1", "enthalpy_of_homolysis_kj_per_mol": 307.9}
{"bond": "N-S", "radicals_formed": "CSC1CC[N]CC1 + C[S](=O)=O", "enthalpy_of_homolysis_kj_per_mol": 303.8}
{"bond": "C-S", "radicals_formed": "C[S] + CS(=O)(=O)N1CC[CH]CC1", "enthalpy_of_homolysis_kj_per_mol": 303.0}

CSC1CCN(SC)CC1

{"bond": "C-H", "radicals_formed": "CSC1[CH]CN(SC)CC1 + hydrogen atom, [H]", "enthalpy_of_homolysis_kj_per_mol": 421.2}
{"bond": "C-H", "radicals_formed": "[CH2]SN1CCC(SC)CC1 + hydrogen atom, [H]", "enthalpy_of_homolysis_kj_per_mol": 391.4}
{"bond": "C-H", "radicals_formed": "[CH2]SC1CCN(SC)CC1 + hydrogen atom, [H]", "enthalpy_of_homolysis_kj_per_mol": 387.8}
{"bond": "C-H", "radicals_formed": "CSC1C[CH]N(SC)CC1 + hydrogen atom, [H]", "enthalpy_of_homolysis_kj_per_mol": 383.7}
{"bond": "C-H", "radicals_formed": "CS[C]1CCN(SC)CC1 + hydrogen atom, [H]", "enthalpy_of_homolysis_kj_per_mol": 383.1}
{"bond": "C-S", "radicals_formed": "methyl radical, [CH3] + CSN1CCC([S])CC1", "enthalpy_of_homolysis_kj_per_mol": 304.0}
{"bond": "C-S", "radicals_formed": "C[S] + CSN1CC[CH]CC1", "enthalpy_of_homolysis_kj_per_mol": 299.9}
{"bond": "N-S", "radicals_formed": "CSC1CC[N]CC1 + C[S]", "enthalpy_of_homolysis_kj_per_mol": 257.1}
{"bond": "C-S", "radicals_formed": "CSC1CCN([S])CC1 + methyl radical, [CH3]", "enthalpy_of_homolysis_kj_per_mol": 238.7}

CSC1CCN([N+](=O)[O-])CC1

{"bond": "C-H", "radicals_formed": "CSC1[CH]CN([N+](=O)[O-])CC1 + hydrogen atom, [H]", "enthalpy_of_homolysis_kj_per_mol": 413.7}
{"bond": "C-H", "radicals_formed": "[CH2]SC1CCN([N+](=O)[O-])CC1 + hydrogen atom, [H]", "enthalpy_of_homolysis_kj_per_mol": 391.9}
{"bond": "C-H", "radicals_formed": "CSC1C[CH]N([N+](=O)[O-])CC1 + hydrogen atom, [H]", "enthalpy_of_homolysis_kj_per_mol": 389.5}
{"bond": "C-H", "radicals_formed": "CS[C]1CCN([N+](=O)[O-])CC1 + hydrogen atom, [H]", "enthalpy_of_homolysis_kj_per_mol": 385.8}
{"bond": "C-S", "radicals_formed": "methyl radical, [CH3] + O=[N+]([O-])N1CCC([S])CC1", "enthalpy_of_homolysis_kj_per_mol": 309.9}
{"bond": "C-S", "radicals_formed": "C[S] + O=[N+]([O-])N1CC[CH]CC1", "enthalpy_of_homolysis_kj_per_mol": 300.8}
{"bond": "N-N", "radicals_formed": "CSC1CC[N]CC1 + O=[N+][O-]", "enthalpy_of_homolysis_kj_per_mol": 202.9}

CSC1CCN(c2ccccc2)CC1

{"bond": "C-H", "radicals_formed": "CSC1CCN(c2cc[c]cc2)CC1 + hydrogen atom, [H]", "enthalpy_of_homolysis_kj_per_mol": 474.7}
{"bond": "C-H", "radicals_formed": "CSC1CCN(c2c[c]ccc2)CC1 + hydrogen atom, [H]", "enthalpy_of_homolysis_kj_per_mol": 470.0}
{"bond": "C-H", "radicals_formed": "CSC1CCN(c2[c]cccc2)CC1 + hydrogen atom, [H]", "enthalpy_of_homolysis_kj_per_mol": 466.0}
{"bond": "C-H", "radicals_formed": "CSC1[CH]CN(c2ccccc2)CC1 + hydrogen atom, [H]", "enthalpy_of_homolysis_kj_per_mol": 422.8}
{"bond": "C-N", "radicals_formed": "CSC1CC[N]CC1 + phenyl radical, [c]1ccccc1", "enthalpy_of_homolysis_kj_per_mol": 400.9}
{"bond": "C-H", "radicals_formed": "[CH2]SC1CCN(c2ccccc2)CC1 + hydrogen atom, [H]", "enthalpy_of_homolysis_kj_per_mol": 390.6}
{"bond": "C-H", "radicals_formed": "CS[C]1CCN(c2ccccc2)CC1 + hydrogen atom, [H]", "enthalpy_of_homolysis_kj_per_mol": 387.8}
{"bond": "C-H", "radicals_formed": "CSC1C[CH]N(c2ccccc2)CC1 + hydrogen atom, [H]", "enthalpy_of_homolysis_kj_per_mol": 383.9}
{"bond": "C-S", "radicals_formed": "methyl radical, [CH3] + [S]C1CCN(c2ccccc2)CC1", "enthalpy_of_homolysis_kj_per_mol": 308.2}
{"bond": "C-S", "radicals_formed": "C[S] + [CH]1CCN(c2ccccc2)CC1", "enthalpy_of_homolysis_kj_per_mol": 304.7}

CSN1CCC(Br)CC1

{"bond": "C-H", "radicals_formed": "CSN1CC[C](Br)CC1 + hydrogen atom, [H]", "enthalpy_of_homolysis_kj_per_mol": 408.7}
{"bond": "C-H", "radicals_formed": "CSN1C[CH]C(Br)CC1 + hydrogen atom, [H]", "enthalpy_of_homolysis_kj_per_mol": 406.3}
{"bond": "C-H", "radicals_formed": "[CH2]SN1CCC(Br)CC1 + hydrogen atom, [H]", "enthalpy_of_homolysis_kj_per_mol": 394.1}
{"bond": "C-H", "radicals_formed": "CSN1[CH]CC(Br)CC1 + hydrogen atom, [H]", "enthalpy_of_homolysis_kj_per_mol": 388.5}
{"bond": "C-Br", "radicals_formed": "CSN1CC[CH]CC1 + bromine atom, [Br]", "enthalpy_of_homolysis_kj_per_mol": 300.7}
{"bond": "N-S", "radicals_formed": "C[S] + BrC1CC[N]CC1", "enthalpy_of_homolysis_kj_per_mol": 260.7}
{"bond": "C-S", "radicals_formed": "methyl radical, [CH3] + [S]N1CCC(Br)CC1", "enthalpy_of_homolysis_kj_per_mol": 244.5}

CSN1CCC(C#N)CC1

{"bond": "C-C", "radicals_formed": "CSN1CC[CH]CC1 + [C]#N", "enthalpy_of_homolysis_kj_per_mol": 502.1}
{"bond": "C-H", "radicals_formed": "CSN1C[CH]C(C#N)CC1 + hydrogen atom, [H]", "enthalpy_of_homolysis_kj_per_mol": 424.8}
{"bond": "C-H", "radicals_formed": "[CH2]SN1CCC(C#N)CC1 + hydrogen atom, [H]", "enthalpy_of_homolysis_kj_per_mol": 393.0}
{"bond": "C-H", "radicals_formed": "CSN1[CH]CC(C#N)CC1 + hydrogen atom, [H]", "enthalpy_of_homolysis_kj_per_mol": 388.0}
{"bond": "C-H", "radicals_formed": "CSN1CC[C](C#N)CC1 + hydrogen atom, [H]", "enthalpy_of_homolysis_kj_per_mol": 379.4}
{"bond": "N-S", "radicals_formed": "C[S] + N#CC1CC[N]CC1", "enthalpy_of_homolysis_kj_per_mol": 261.0}
{"bond": "C-S", "radicals_formed": "methyl radical, [CH3] + N#CC1CCN([S])CC1", "enthalpy_of_homolysis_kj_per_mol": 243.3}

CSN1CCC(C(=O)O)CC1

{"bond": "C-O", "radicals_formed": "CSN1CCC([C]=O)CC1 + hydroxyl radical, [OH]", "enthalpy_of_homolysis_kj_per_mol": 457.0}
{"bond": "O-H", "radicals_formed": "CSN1CCC(C([O])=O)CC1 + hydrogen atom, [H]", "enthalpy_of_homolysis_kj_per_mol": 456.4}
{"bond": "C-H", "radicals_formed": "CSN1C[CH]C(C(=O)O)CC1 + hydrogen atom, [H]", "enthalpy_of_homolysis_kj_per_mol": 423.3}
{"bond": "C-H", "radicals_formed": "[CH2]SN1CCC(C(=O)O)CC1 + hydrogen atom, [H]", "enthalpy_of_homolysis_kj_per_mol": 393.9}
{"bond": "C-H", "radicals_formed": "CSN1[CH]CC(C(=O)O)CC1 + hydrogen atom, [H]", "enthalpy_of_homolysis_kj_per_mol": 388.0}
{"bond": "C-C", "radicals_formed": "CSN1CC[CH]CC1 + O=[C]O", "enthalpy_of_homolysis_kj_per_mol": 384.4}
{"bond": "C-H", "radicals_formed": "CSN1CC[C](C(=O)O)CC1 + hydrogen atom, [H]", "enthalpy_of_homolysis_kj_per_mol": 383.2}
{"bond": "N-S", "radicals_formed": "C[S] + O=C(O)C1CC[N]CC1", "enthalpy_of_homolysis_kj_per_mol": 262.0}
{"bond": "C-S", "radicals_formed": "methyl radical, [CH3] + O=C(O)C1CCN([S])CC1", "enthalpy_of_homolysis_kj_per_mol": 243.8}